Calculated conformers (gas phase, atoms numbered as in the SMILES, hydrogens last, machine-learned potential, ±0.4 kJ/mol)

**NCNC(=O)c1noc(NN)c1Cl**

{"conformer": "1", "shape": "H14-N1-C2-N3 -58°; N1-C2-N3-C4 -68°; C2-N3-C4-O5 -3°; N3-C4-C6-N7 -10°; O8-C9-N10-N11 -146°", "relative_energy_kj_per_mol": 0.0}
{"conformer": "2", "shape": "H14-N1-C2-N3 -62°; N1-C2-N3-C4 69°; C2-N3-C4-O5 2°; N3-C4-C6-N7 5°; O8-C9-N10-N11 34°", "relative_energy_kj_per_mol": 4.5}
{"conformer": "3", "shape": "H14-N1-C2-N3 -168°; N1-C2-N3-C4 -75°; C2-N3-C4-O5 -7°; N3-C4-C6-N7 -5°; O8-C9-N10-N11 145°", "relative_energy_kj_per_mol": 7.2}
{"conformer": "4", "shape": "H14-N1-C2-N3 57°; N1-C2-N3-C4 87°; C2-N3-C4-O5 179°; N3-C4-C6-N7 -42°; O8-C9-N10-N11 25°", "relative_energy_kj_per_mol": 12.8}
{"conformer": "5", "shape": "H14-N1-C2-N3 57°; N1-C2-N3-C4 87°; C2-N3-C4-O5 -180°; N3-C4-C6-N7 -44°; O8-C9-N10-N11 149°", "relative_energy_kj_per_mol": 17.2}

**CN(C)CNc1cccc([N+](=O)[O-])c1**

{"conformer": "1", "shape": "C1-N2-C4-N5 173°; N2-C4-N5-C6 -82°; C4-N5-C6-C7 22°; C9-C10-N11-O12 3°", "relative_energy_kj_per_mol": 0.0}
{"conformer": "2", "shape": "C1-N2-C4-N5 64°; N2-C4-N5-C6 60°; C4-N5-C6-C7 -169°; C9-C10-N11-O12 -179°", "relative_energy_kj_per_mol": 1.0}
{"conformer": "3", "shape": "C1-N2-C4-N5 -175°; N2-C4-N5-C6 59°; C4-N5-C6-C7 13°; C9-C10-N11-O12 -179°", "relative_energy_kj_per_mol": 1.5}
{"conformer": "4", "shape": "C1-N2-C4-N5 -70°; N2-C4-N5-C6 93°; C4-N5-C6-C7 -162°; C9-C10-N11-O12 178°", "relative_energy_kj_per_mol": 4.8}
{"conformer": "5", "shape": "C1-N2-C4-N5 61°; N2-C4-N5-C6 85°; C4-N5-C6-C7 -164°; C9-C10-N11-O12 175°", "relative_energy_kj_per_mol": 5.1}

**O=CCc1cc2scnc2c2cncc([N+](=O)[O-])c12**

{"conformer": "1", "shape": "O1-C2-C3-C4 16°; C2-C3-C4-C5 -95°; C14-C15-N16-O17 95°", "relative_energy_kj_per_mol": 0.0}
{"conformer": "2", "shape": "O1-C2-C3-C4 117°; C2-C3-C4-C5 -76°; C14-C15-N16-O17 117°", "relative_energy_kj_per_mol": 2.2}
{"conformer": "3", "shape": "O1-C2-C3-C4 -116°; C2-C3-C4-C5 30°; C14-C15-N16-O17 118°", "relative_energy_kj_per_mol": 4.4}

**NC(=O)c1nnn([C@@H](N)F)n1**

{"conformer": "1", "shape": "H12-N1-C2-O3 -180°; N1-C2-C4-N5 0°; N6-N7-C8-N9 140°; N7-C8-N9-H15 56°", "relative_energy_kj_per_mol": 0.0}
{"conformer": "2", "shape": "H12-N1-C2-O3 -179°; N1-C2-C4-N5 -2°; N6-N7-C8-N9 -40°; N7-C8-N9-H15 56°", "relative_energy_kj_per_mol": 3.3}
{"conformer": "3", "shape": "H12-N1-C2-O3 178°; N1-C2-C4-N5 177°; N6-N7-C8-N9 134°; N7-C8-N9-H15 -178°", "relative_energy_kj_per_mol": 9.5}
{"conformer": "4", "shape": "H12-N1-C2-O3 -3°; N1-C2-C4-N5 178°; N6-N7-C8-N9 -38°; N7-C8-N9-H15 55°", "relative_energy_kj_per_mol": 10.2}
{"conformer": "5", "shape": "H12-N1-C2-O3 176°; N1-C2-C4-N5 176°; N6-N7-C8-N9 134°; N7-C8-N9-H15 45°", "relative_energy_kj_per_mol": 17.0}

**O=C(CBr)CC(F)F**

{"conformer": "1", "shape": "O1-C2-C3-Br4 124°; O1-C2-C5-C6 34°; C2-C5-C6-F7 69°", "relative_energy_kj_per_mol": 0.0}
{"conformer": "2", "shape": "O1-C2-C3-Br4 -118°; O1-C2-C5-C6 -68°; C2-C5-C6-F7 179°", "relative_energy_kj_per_mol": 0.1}
{"conformer": "3", "shape": "O1-C2-C3-Br4 -110°; O1-C2-C5-C6 25°; C2-C5-C6-F7 73°", "relative_energy_kj_per_mol": 2.5}
{"conformer": "4", "shape": "O1-C2-C3-Br4 122°; O1-C2-C5-C6 142°; C2-C5-C6-F7 -55°", "relative_energy_kj_per_mol": 3.8}
{"conformer": "5", "shape": "O1-C2-C3-Br4 3°; O1-C2-C5-C6 56°; C2-C5-C6-F7 66°", "relative_energy_kj_per_mol": 6.5}

**CO[C@@H]1CN[C@@H](C(=O)C/C=N\O)N1**

{"conformer": "1", "shape": "C1-O2-C3-C4 177°; N5-C6-C7-O8 123°; C6-C7-C9-C10 -173°; C7-C9-C10-N11 177°; C10-N11-O12-H25 180°; hydrogen bond N13-H···O8 2.16 Å", "relative_energy_kj_per_mol": 0.0}
{"conformer": "2", "shape": "C1-O2-C3-C4 178°; N5-C6-C7-O8 117°; C6-C7-C9-C10 -136°; C7-C9-C10-N11 61°; C10-N11-O12-H25 -177°; hydrogen bond N13-H···O8 2.17 Å", "relative_energy_kj_per_mol": 0.9}
{"conformer": "3", "shape": "C1-O2-C3-C4 178°; N5-C6-C7-O8 126°; C6-C7-C9-C10 93°; C7-C9-C10-N11 107°; C10-N11-O12-H25 180°; hydrogen bond N13-H···O8 2.17 Å", "relative_energy_kj_per_mol": 6.1}
{"conformer": "4", "shape": "C1-O2-C3-C4 -177°; N5-C6-C7-O8 90°; C6-C7-C9-C10 170°; C7-C9-C10-N11 179°; C10-N11-O12-H25 -180°", "relative_energy_kj_per_mol": 11.8}
{"conformer": "5", "shape": "C1-O2-C3-C4 -80°; N5-C6-C7-O8 -1°; C6-C7-C9-C10 69°; C7-C9-C10-N11 -95°; C10-N11-O12-H25 -179°; hydrogen bond N5-H···O8 2.16 Å", "relative_energy_kj_per_mol": 17.6}